A distorted molecule: computed forces (eV/Å, ±0.009) and positions (Å); atoms in the order of the SMILES, hydrogens last

## C=CCC(=O)CCC(=O)C(N)=O

Energy above the relaxed shape: 5.432 eV

C1: force (2.123, -0.221, 11.447); at (1.881, 1.300, 3.630)
C2: force (1.180, 1.450, -6.996); at (1.572, 1.128, 2.469)
C3: force (0.724, -5.361, 4.926); at (1.138, -0.001, 1.766)
C4: force (-6.547, 1.556, -4.914); at (0.133, 0.225, 0.881)
O5: force (0.549, -1.131, 0.391); at (-0.184, 1.353, 0.485)
C6: force (4.559, -1.371, 4.046); at (-0.768, -0.995, 0.359)
C7: force (-7.062, 4.077, 7.499); at (-1.427, -0.875, -0.891)
C8: force (2.682, -0.325, -5.634); at (-0.716, -0.501, -1.941)
O9: force (0.887, 0.305, 1.268); at (0.438, -0.808, -2.177)
C10: force (4.499, 0.417, -2.747); at (-1.469, -0.026, -3.128)
N11: force (7.603, 0.433, -3.910); at (-0.683, 0.166, -4.171)
O12: force (-8.886, 0.076, 1.568); at (-2.574, 0.048, -3.421)
H13: force (-0.580, -0.091, -0.708); at (1.759, 0.560, 4.449)
H14: force (-0.206, 0.380, -1.160); at (2.402, 2.113, 4.141)
H15: force (-0.184, 1.449, -1.631); at (2.048, 1.858, 1.893)
H16: force (0.046, 1.617, -2.166); at (0.874, -0.837, 2.626)
H17: force (1.471, -0.147, -0.345); at (1.828, -0.574, 1.191)
H18: force (0.466, -0.349, -1.676); at (-1.378, -1.176, 1.310)
H19: force (-0.163, -0.269, 1.224); at (-0.018, -1.786, 0.155)
H20: force (0.983, -1.736, -2.036); at (-2.060, 0.155, -0.497)
H21: force (-0.491, -0.858, -1.352); at (-2.293, -1.490, -0.852)
H22: force (-2.598, 0.359, 0.452); at (0.383, 0.004, -4.116)
H23: force (-1.053, -0.263, 2.455); at (-0.872, 0.343, -5.196)

Bond to hydrogen, length, relaxed length, force on H away from its neighbour:
C1–H13 1.111 1.082 -0.398
C1–H14 1.092 1.080 -0.358
C2–H15 1.045 1.082 1.828
C3–H16 1.228 1.092 -2.627
C3–H17 1.065 1.096 1.218
C6–H18 1.144 1.093 -1.586
C6–H19 1.109 1.091 -0.144
C7–H20 1.272 1.089 -2.526
C7–H21 1.063 1.091 0.847
N11–H22 1.080 1.003 -2.596
N11–H23 1.057 1.002 -2.236